# Calculated electron affinities of radicals (isolated molecules, 298.15 K, from a machine-learned potential, ±1.8 kJ/mol)

radical,anion,electron affinity (kJ/mol)
CCC[NH],CCC[NH-],66
CCC[N]C(C)=O,CCC[N-]C(C)=O,253
[CH2]C(=O)NCCC,[CH2-]C(=O)NCCC,146
[CH2]C(=O)OCCC,[CH2-]C(=O)OCCC,168
CC[CH]S(C)(=O)=O,CC[CH-]S(C)(=O)=O,188
[CH2]S(=O)(=O)CCC,[CH2-]S(=O)(=O)CCC,215